Relaxed molecules, calculated positions (Å). Atoms in the order of the SMILES, hydrogens last

CC(=O)/C=[O+]\[O-]:

C1: at (0.864, -0.911, -0.075)
C2: at (-0.065, -0.118, 0.782)
O3: at (-0.179, -0.283, 1.983)
C4: at (-0.930, 0.954, 0.229)
O5: at (-1.044, 1.355, -0.983)
O6: at (-0.329, 0.789, -1.955)
H7: at (0.306, -1.417, -0.862)
H8: at (1.390, -1.621, 0.556)
H9: at (1.558, -0.245, -0.586)
H10: at (-1.570, 1.498, 0.911)

CC(C)(C)[C@@H]1C=C(c2ccc([N+](=O)[O-])cc2)C1:

C1: at (2.548, 2.383, -1.904)
C2: at (2.461, 1.416, -0.723)
C3: at (3.851, 0.866, -0.415)
C4: at (1.922, 2.165, 0.493)
C5: at (1.549, 0.252, -1.125)
C6: at (0.059, 0.502, -1.239)
C7: at (-0.265, -0.427, -0.317)
C8: at (-1.513, -0.931, 0.234)
C9: at (-2.748, -0.407, -0.170)
C10: at (-3.931, -0.892, 0.356)
C11: at (-3.869, -1.915, 1.295)
N12: at (-5.120, -2.440, 1.852)
O13: at (-5.042, -3.341, 2.674)
O14: at (-6.167, -1.943, 1.462)
C15: at (-2.668, -2.458, 1.719)
C16: at (-1.490, -1.956, 1.183)
C17: at (1.174, -0.819, -0.046)
H18: at (1.566, 2.787, -2.154)
H19: at (3.204, 3.221, -1.665)
H20: at (2.946, 1.883, -2.788)
H21: at (4.257, 0.332, -1.275)
H22: at (3.823, 0.175, 0.429)
H23: at (4.537, 1.675, -0.164)
H24: at (2.595, 2.983, 0.750)
H25: at (1.842, 1.517, 1.366)
H26: at (0.937, 2.588, 0.295)
H27: at (1.967, -0.214, -2.023)
H28: at (-0.524, 1.172, -1.856)
H29: at (-2.775, 0.387, -0.904)
H30: at (-4.891, -0.502, 0.059)
H31: at (-2.669, -3.251, 2.450)
H32: at (-0.540, -2.364, 1.501)
H33: at (1.533, -0.604, 0.959)
H34: at (1.437, -1.844, -0.309)

COOC[S@@](C)=O:

C1: at (-0.852, -2.574, 0.195)
O2: at (0.309, -1.952, -0.330)
O3: at (-0.194, -0.951, -1.262)
C4: at (0.434, 0.240, -0.900)
S5: at (-0.186, 0.852, 0.704)
C6: at (0.811, 2.348, 0.648)
O7: at (-1.595, 1.250, 0.486)
H8: at (-0.468, -3.332, 0.875)
H9: at (-1.428, -3.043, -0.601)
H10: at (-1.469, -1.857, 0.734)
H11: at (0.141, 0.966, -1.660)
H12: at (1.519, 0.125, -0.842)
H13: at (0.573, 2.905, -0.257)
H14: at (1.867, 2.088, 0.688)
H15: at (0.541, 2.932, 1.524)